# Effects of one substituent, calculated (gas phase)

## Length of the C#C bond

substituent: molecule | length of the C#C bond (Å)
hydroxymethyl: O=C(O)CC#CCCO | 1.205
methyl: CCC#CCC(=O)O | 1.205
methoxycarbonyl: COC(=O)CC#CCC(=O)O | 1.204
fluoro: O=C(O)CC#CCF | 1.204
ethyl: CCCC#CCC(=O)O | 1.205
chloro: O=C(O)CC#CCCl | 1.204
acetyl: CC(=O)CC#CCC(=O)O | 1.204
ethynyl: C#CCC#CCC(=O)O | 1.203
mercapto: O=C(O)CC#CCS | 1.205
trifluoromethyl: O=C(O)CC#CCC(F)(F)F | 1.203
benzyl: O=C(O)CC#CCCc1ccccc1 | 1.205
aminomethyl: NCCC#CCC(=O)O | 1.206

## Length of the C-C bond

substituent: molecule | length of the C-C bond (Å)
hydroxymethyl: CC#CCC(=N)OCCO | 1.512
2-hydroxyethyl: CC#CCC(=N)OCCCO | 1.512
phenoxy: CC#CCC(=N)OCOc1ccccc1 | 1.510
phenyl: CC#CCC(=N)OCc1ccccc1 | 1.513
isopropenyl: C=C(C)COC(=N)CC#CC | 1.513
propargyl: C#CCCOC(=N)CC#CC | 1.512
methyl: CC#CCC(=N)OCC | 1.513
H: CC#CCC(=N)OC | 1.512
trifluoromethyl: CC#CCC(=N)OCC(F)(F)F | 1.510

## Length of the C=O bond

substituent: molecule | length of the C=O bond (Å)
methylthio: CSCOC(=O)c1cccc(O)c1 | 1.207
ethynyl: C#CCOC(=O)c1cccc(O)c1 | 1.207
hydroxymethyl: O=C(OCCO)c1cccc(O)c1 | 1.213
amino: NCOC(=O)c1cccc(O)c1 | 1.209
chloro: O=C(OCCl)c1cccc(O)c1 | 1.202
cyclopropyl: O=C(OCC1CC1)c1cccc(O)c1 | 1.208
methylsulfonyl: CS(=O)(=O)COC(=O)c1cccc(O)c1 | 1.204
acetoxy: CC(=O)OCOC(=O)c1cccc(O)c1 | 1.203
acetamido: CC(=O)NCOC(=O)c1cccc(O)c1 | 1.211
trifluoromethyl: O=C(OCC(F)(F)F)c1cccc(O)c1 | 1.205
tert-butyl: CC(C)(C)COC(=O)c1cccc(O)c1 | 1.207
cyano: N#CCOC(=O)c1cccc(O)c1 | 1.205